Geometry of c1ccc(O[C@@H]2C[C@@H](CC[C@H]3CCCCSC3)CS2)cc1, C18H26OS2 (calculated, isolated molecules, Å, at the energy minimum)

47
c1ccc(O[C@@H]2C[C@@H](CC[C@H]3CCCCSC3)CS2)cc1 C18H26OS2
H 0.289 -1.862 -3.121
O -1.977 2.630 1.777
H -1.828 3.800 0.093
H -2.221 6.310 5.485
H 3.881 -3.922 -3.737
H 1.393 -1.241 -0.584
C 1.082 -4.034 -0.533
C -1.488 4.918 2.471
H 2.049 -3.644 -0.205
C -2.158 5.565 4.706
C 0.743 -2.778 -2.739
S 0.415 3.060 0.569
C -0.651 -0.607 -0.862
H -2.953 2.321 4.070
S 1.409 -5.565 -1.434
H 2.778 -2.322 -2.105
C 2.868 -4.083 -3.355
H 3.379 -6.036 -2.607
H 2.463 -2.041 -3.795
C 0.720 1.368 -0.036
H -1.546 1.940 -1.399
H 1.487 0.910 0.583
C -1.662 1.666 -0.348
H -0.510 -0.292 -1.899
H -1.648 -1.054 -0.803
H -0.752 -3.266 -1.304
H -1.182 6.862 3.307
H 1.080 1.417 -1.065
H 0.327 -3.592 -3.334
C -2.656 4.280 4.918
C -2.574 3.322 3.922
C 0.298 -2.956 -1.284
H -1.021 5.186 1.536
H 0.264 -1.890 0.584
C -0.613 0.627 0.030
H -3.110 4.024 5.865
H 3.638 -4.743 -1.446
C 0.386 -1.656 -0.479
C -1.578 5.872 3.485
H -2.680 1.311 -0.187
C -1.993 3.641 2.694
C -1.402 2.888 0.511
C 2.259 -2.733 -2.977
H 2.286 -4.512 -4.174
H -0.791 0.330 1.067
C 2.966 -5.101 -2.229
H 0.536 -4.318 0.367

Rotational constants (GHz): 0.810, 0.075, 0.072